Calculated positions (Å), relaxed molecules. Atoms in no particular order

atom x y z
H1 2.905 0.870 2.260
O2 0.761 1.635 0.999
N3 0.226 -1.543 -2.603
C4 -0.956 -0.468 0.415
C5 -1.219 0.009 -1.023
C6 1.208 0.494 1.056
H7 -3.152 0.438 -0.748
N8 0.443 -0.581 0.760
H9 -1.433 0.246 1.088
H10 -1.421 -1.442 0.539
N11 -2.612 -0.205 -1.315
H12 0.875 -1.486 0.723
H13 2.808 -0.820 1.710
H14 3.270 0.470 0.586
O15 -0.839 1.348 -1.206
C16 -0.427 -0.856 -1.941
H17 -2.792 0.042 -2.280
H18 -0.285 1.630 -0.456
C19 2.636 0.218 1.434

Bonds of each atom but hydrogen, with their lengths:
O2: C6 1.227
N3: C16 1.156
C4: C5 1.538, N8 1.445, H9 1.091, H10 1.086
C5: C4 1.538, N11 1.439, O15 1.404, C16 1.489
C6: O2 1.227, N8 1.352, C19 1.503
N8: C4 1.445, C6 1.352, H12 1.004
N11: C5 1.439, H7 1.013, H17 1.012
O15: C5 1.404, H18 0.974
C16: N3 1.156, C5 1.489
C19: H1 1.086, C6 1.503, H13 1.088, H14 1.088

Double bond: O2=C6
Triple bond: N3#C16

SMILES: CC(=O)NC[C@@](N)(O)C#N

Atoms in the order of the SMILES: C19, C6, O2, N8, C4, C5, N11, O15, C16, N3

atom x y z
H1 0.592 2.668 1.949
C2 -0.269 -2.275 -0.383
H3 -0.804 0.531 1.614
H4 -1.145 -3.109 1.486
H5 -1.138 -0.402 -1.014
N6 1.379 -0.398 -2.807
C7 0.462 -0.809 -2.233
H8 1.927 -0.175 0.454
H9 0.452 1.917 -1.573
H10 0.003 -3.256 -0.747
C11 -0.681 -1.288 -1.453
H12 0.096 3.826 -0.172
C13 0.194 0.687 1.218
H14 1.656 2.124 0.656
H15 -1.680 -1.417 1.086
C16 0.624 2.104 1.013
H17 -1.407 -1.737 -2.130
C18 -0.936 -2.191 0.959
C19 0.501 -1.775 0.824
O20 -0.419 2.104 -1.211
H21 -1.288 2.901 0.408
C22 0.933 -0.360 0.849
C23 -0.277 2.815 0.007
H24 1.227 -2.481 1.202

Bonds of each atom but hydrogen, with their lengths:
C2: H10 1.081, C11 1.513, C18 1.501, C19 1.516
N6: C7 1.157
C7: N6 1.157, C11 1.464
C11: C2 1.513, H5 1.089, C7 1.464, H17 1.089
C13: H3 1.085, C16 1.495, C22 1.334
C16: H1 1.093, C13 1.495, H14 1.092, C23 1.526
C18: C2 1.501, H4 1.079, H15 1.081, C19 1.502
C19: C2 1.516, C18 1.502, C22 1.480, H24 1.081
O20: H9 0.962, C23 1.417
C22: H8 1.085, C13 1.334, C19 1.480
C23: H12 1.092, C16 1.526, O20 1.417, H21 1.091

Double bond: C13=C22
Triple bond: N6#C7

SMILES: N#CC[C@@H]1C[C@@H]1/C=C/CCO

Atoms in the order of the SMILES: N6, C7, C11, C2, C18, C19, C22, C13, C16, C23, O20

atom x y z
O1 -2.095 0.770 -0.626
H2 -1.564 -0.197 2.048
H3 -2.315 1.073 -3.131
H4 -1.137 -1.639 1.136
C5 0.564 -0.388 1.652
H6 0.907 0.142 -1.643
H7 -0.779 -1.566 2.858
C8 0.529 0.484 0.429
C9 1.613 -1.488 1.504
H10 2.603 -1.070 1.329
H11 1.006 3.299 -0.378
H12 1.372 -2.155 0.675
C13 -0.814 -0.978 1.942
N14 0.864 1.707 0.584
O15 0.783 2.404 -0.641
H16 -0.588 1.513 -3.173
H17 0.851 0.263 2.478
C18 0.126 -0.060 -0.909
H19 -0.010 -1.142 -0.856
H20 1.651 -2.093 2.410
C21 -1.194 0.531 -1.396
H22 -1.059 -0.162 -3.414
C23 -1.310 0.752 -2.877

Bonds of each atom but hydrogen, with their lengths:
O1: C21 1.209
C5: C8 1.502, C9 1.527, C13 1.527, H17 1.090
C8: C5 1.502, N14 1.277, C18 1.500
C9: C5 1.527, H10 1.089, H12 1.091, H20 1.090
C13: H2 1.088, H4 1.091, C5 1.527, H7 1.089
N14: C8 1.277, O15 1.412
O15: H11 0.959, N14 1.412
C18: H6 1.091, C8 1.500, H19 1.092, C21 1.526
C21: O1 1.209, C18 1.526, C23 1.502
C23: H3 1.085, H16 1.090, C21 1.502, H22 1.089

Double bonds: O1=C21, C8=N14

SMILES: CC(=O)C/C(=N\O)C(C)C

Atoms in the order of the SMILES: C23, C21, O1, C18, C8, N14, O15, C5, C9, C13

atom x y z
C1 -1.493 -0.201 1.390
O2 -1.790 -1.388 -0.698
C3 0.480 -0.909 0.014
C4 0.763 -0.485 -1.281
N5 -0.899 -2.522 1.142
C6 -1.456 1.213 0.851
C7 -0.941 -1.266 0.434
C8 2.801 -0.585 0.613
O9 -2.232 1.284 -0.335
H10 -0.912 -0.231 2.312
H11 -1.142 2.813 -1.207
C12 1.512 -0.962 0.955
H13 -2.544 3.327 -0.240
H14 -0.425 1.514 0.630
C15 -2.169 2.564 -0.927
H16 1.297 -1.314 1.953
H17 -1.859 1.909 1.593
H18 -2.121 -0.503 -0.907
H19 -1.848 -2.787 1.381
C20 4.402 0.250 -1.044
H21 -0.546 -3.240 0.520
H22 -0.027 -0.463 -2.016
H23 -2.523 -0.475 1.633
H24 -2.792 2.543 -1.816
N25 5.475 0.580 -1.333
C26 3.072 -0.151 -0.686
H27 2.272 0.222 -2.641
H28 3.598 -0.628 1.341
C29 2.052 -0.105 -1.635

Bonds of each atom but hydrogen, with their lengths:
C1: C6 1.514, C7 1.534, H10 1.090, H23 1.093
O2: C7 1.420, H18 0.968
C3: C4 1.392, C7 1.524, C12 1.398
C4: C3 1.392, H22 1.079, C29 1.390
N5: C7 1.442, H19 1.014, H21 1.013
C6: C1 1.514, O9 1.419, H14 1.097, H17 1.094
C7: C1 1.534, O2 1.420, C3 1.524, N5 1.442
C8: C12 1.386, C26 1.396, H28 1.080
O9: C6 1.419, C15 1.412
C12: C3 1.398, C8 1.386, H16 1.080
C15: O9 1.412, H11 1.093, H13 1.093, H24 1.086
C20: N25 1.159, C26 1.435
N25: C20 1.159
C26: C8 1.396, C20 1.435, C29 1.394
C29: C4 1.390, C26 1.394, H27 1.080

Triple bond: C20#N25
Aromatic bonds: C3:C4, C3:C12, C4:C29, C8:C12, C8:C26, C26:C29

SMILES: COCC[C@@](N)(O)c1ccc(C#N)cc1

Atoms in the order of the SMILES: C15, O9, C6, C1, C7, N5, O2, C3, C12, C8, C26, C20, N25, C29, C4

atom x y z
F1 0.932 1.156 2.069
H2 -0.791 1.128 -1.531
H3 0.710 -1.908 -1.981
H4 -0.805 -1.811 -0.108
N5 1.293 -1.248 -1.481
C6 -0.353 1.110 1.694
F7 -1.082 1.543 2.725
F8 -0.493 2.017 0.707
C9 0.483 -0.220 -0.913
H10 1.144 0.525 -0.470
H11 1.938 -0.850 -2.149
H12 -1.454 -0.753 1.964
C13 -0.417 -0.827 0.129
O14 -0.316 0.393 -1.930
C15 -0.790 -0.256 1.272

Bonds of each atom but hydrogen, with their lengths:
F1: C6 1.339
N5: H3 1.013, C9 1.427, H11 1.010
C6: F1 1.339, F7 1.335, F8 1.348, C15 1.495
F7: C6 1.335
F8: C6 1.348
C9: N5 1.427, H10 1.090, C13 1.505, O14 1.431
C13: H4 1.084, C9 1.505, C15 1.331
O14: H2 0.962, C9 1.431
C15: C6 1.495, H12 1.080, C13 1.331

Double bond: C13=C15

SMILES: N[C@@H](O)/C=C\C(F)(F)F

Atoms in the order of the SMILES: N5, C9, O14, C13, C15, C6, F1, F8, F7

atom x y z
H1 2.124 0.082 -0.931
C2 0.838 -1.254 0.849
O3 -0.014 -0.780 -0.133
H4 3.655 -0.299 -0.380
C5 -2.307 -0.535 -1.617
H6 -3.181 -0.426 -2.242
H7 -1.272 -0.070 1.344
C8 -2.109 0.280 -0.585
F9 -1.045 2.433 1.031
F10 0.118 1.997 -0.770
C11 -0.212 1.525 0.457
N12 2.705 -0.092 -0.126
C13 -0.933 0.190 0.334
H14 -2.814 1.069 -0.356
H15 2.808 -1.399 1.524
H16 0.402 -1.886 1.611
C17 2.142 -0.974 0.789
H18 -1.603 -1.319 -1.850
H19 0.699 1.457 1.049

Bonds of each atom but hydrogen, with their lengths:
C2: O3 1.384, H16 1.082, C17 1.335
O3: C2 1.384, C13 1.415
C5: H6 1.080, C8 1.330, H18 1.079
C8: C5 1.330, C13 1.495, H14 1.083
F9: C11 1.359
F10: C11 1.355
C11: F9 1.359, F10 1.355, C13 1.522, H19 1.089
N12: H1 1.008, H4 1.005, C17 1.390
C13: O3 1.415, H7 1.097, C8 1.495, C11 1.522
C17: C2 1.335, N12 1.390, H15 1.079

Double bonds: C2=C17, C5=C8

SMILES: C=C[C@@H](O/C=C\N)C(F)F

Atoms in the order of the SMILES: C5, C8, C13, O3, C2, C17, N12, C11, F9, F10

atom x y z
C1 -0.447 0.568 -2.616
H2 -1.746 0.896 1.003
H3 1.142 -2.222 -0.203
N4 3.440 -2.543 4.933
H5 1.533 0.234 4.068
H6 2.448 -3.185 1.657
F7 -3.178 0.816 -4.084
C8 2.827 -2.094 4.059
C9 -2.443 1.775 -3.503
C10 2.070 -1.535 2.977
C11 0.604 -0.438 0.866
C12 1.442 -0.299 3.133
C13 0.715 0.241 2.082
F14 -3.289 2.734 -3.116
F15 -1.659 2.291 -4.457
H16 0.248 1.209 2.200
C17 -2.105 1.357 -1.054
C18 -0.173 0.141 -0.250
C19 -1.371 0.814 -0.008
H20 1.219 -0.471 -1.769
H21 -3.035 1.870 -0.858
C22 0.279 0.024 -1.568
C23 -1.641 1.234 -2.358
H24 -0.084 0.485 -3.631
C25 1.238 -1.676 0.724
C26 1.966 -2.225 1.769

Bonds of each atom but hydrogen, with their lengths:
C1: C22 1.386, C23 1.391, H24 1.081
N4: C8 1.158
F7: C9 1.341
C8: N4 1.158, C10 1.434
C9: F7 1.341, F14 1.336, F15 1.338, C23 1.499
C10: C8 1.434, C12 1.395, C26 1.395
C11: C13 1.397, C18 1.478, C25 1.398
C12: H5 1.080, C10 1.395, C13 1.387
C13: C11 1.397, C12 1.387, H16 1.081
F14: C9 1.336
F15: C9 1.338
C17: C19 1.388, H21 1.080, C23 1.390
C18: C11 1.478, C19 1.395, C22 1.398
C19: H2 1.081, C17 1.388, C18 1.395
C22: C1 1.386, C18 1.398, H20 1.081
C23: C1 1.391, C9 1.499, C17 1.390
C25: H3 1.080, C11 1.398, C26 1.387
C26: H6 1.080, C10 1.395, C25 1.387

Triple bond: N4#C8
Aromatic bonds: C1:C22, C1:C23, C10:C12, C10:C26, C11:C13, C11:C25, C12:C13, C17:C19, C17:C23, C18:C19, C18:C22, C25:C26

SMILES: N#Cc1ccc(-c2ccc(C(F)(F)F)cc2)cc1

Atoms in the order of the SMILES: N4, C8, C10, C12, C13, C11, C18, C22, C1, C23, C9, F15, F7, F14, C17, C19, C25, C26

atom x y z
H1 0.321 -0.723 -1.396
H2 -0.308 2.971 1.220
C3 -0.624 2.910 0.186
C4 0.181 -0.717 -0.321
C5 1.060 -2.989 -0.203
H6 -0.457 3.792 -0.419
H7 1.226 -3.050 -1.268
O8 -1.875 2.259 -0.024
H9 0.415 -1.920 1.481
C10 0.556 -1.913 0.407
C11 -0.678 1.596 -0.463
C12 -0.318 0.376 0.272
H13 -0.477 0.396 1.344
Br14 1.545 -4.546 0.725
H15 -0.566 1.557 -1.540

Bonds of each atom but hydrogen, with their lengths:
C3: H2 1.083, H6 1.083, O8 1.426, C11 1.467
C4: H1 1.084, C10 1.449, C12 1.340
C5: H7 1.080, C10 1.336, Br14 1.876
O8: C3 1.426, C11 1.437
C10: C4 1.449, C5 1.336, H9 1.083
C11: C3 1.467, O8 1.437, C12 1.469, H15 1.084
C12: C4 1.340, C11 1.469, H13 1.084
Br14: C5 1.876

Double bonds: C4=C12, C5=C10

SMILES: Br/C=C/C=C/[C@@H]1CO1

Atoms in the order of the SMILES: Br14, C5, C10, C4, C12, C11, C3, O8